# Conformers, calculated (isolated molecules, atoms numbered as in the SMILES, hydrogens last, from a machine-learned potential, ±0.1 kcal/mol)

## C[C@@H](NS(=O)(=O)[C@@H]1C[C@@H]2OCCC[C@@H]2N1)Oc1nnsn1

conformer  shape                                                                                                                                                                ΔE (kcal/mol)
1          C1-C2-N3-S4 -157°; C2-N3-S4-O5 -172°; N3-S4-C7-C8 -164°; C1-C2-O16-C17 96°; C2-O16-C17-N18 162°                                                                      0.00
2          C1-C2-N3-S4 -140°; C2-N3-S4-O5 41°; N3-S4-C7-C8 72°; C1-C2-O16-C17 85°; C2-O16-C17-N18 -171°                                                                         0.75
3          C1-C2-N3-S4 -99°; C2-N3-S4-O5 141°; N3-S4-C7-C8 -49°; C1-C2-O16-C17 170°; C2-O16-C17-N18 -12°; C8 on C9 equatorial; N15 on C14 axial                                 1.85
4          C1-C2-N3-S4 -94°; C2-N3-S4-O5 21°; N3-S4-C7-C8 89°; C1-C2-O16-C17 80°; C2-O16-C17-N18 3°; C8 on C9 equatorial; N15 on C14 axial                                      2.24
5          C1-C2-N3-S4 -71°; C2-N3-S4-O5 -52°; N3-S4-C7-C8 74°; C1-C2-O16-C17 86°; C2-O16-C17-N18 174°; C8 on C9 equatorial; N15 on C14 axial; hydrogen bond N3-H···O10 1.83 Å  4.16

## C[C@@H](NS(=O)(=O)[C@@H]1C[C@H]2OCCC[C@@H]2N1)Oc1nnsn1

conformer  shape                                                                                                                                       ΔE (kcal/mol)
1          C1-C2-N3-S4 -141°; C2-N3-S4-O5 163°; N3-S4-C7-C8 172°; C1-C2-O16-C17 100°; C2-O16-C17-N18 162°; C8 on C9 equatorial; N15 on C14 equatorial  0.00
2          C1-C2-N3-S4 -90°; C2-N3-S4-O5 151°; N3-S4-C7-C8 -71°; C1-C2-O16-C17 171°; C2-O16-C17-N18 -17°; C8 on C9 equatorial; N15 on C14 equatorial   5.57
3          C1-C2-N3-S4 -176°; C2-N3-S4-O5 -28°; N3-S4-C7-C8 44°; C1-C2-O16-C17 137°; C2-O16-C17-N18 -14°; C8 on C9 equatorial; N15 on C14 equatorial   6.89
4          C1-C2-N3-S4 -165°; C2-N3-S4-O5 -131°; N3-S4-C7-C8 45°; C1-C2-O16-C17 88°; C2-O16-C17-N18 176°; C8 on C9 equatorial; N15 on C14 equatorial   7.38
5          C1-C2-N3-S4 -167°; C2-N3-S4-O5 -9°; N3-S4-C7-C8 39°; C1-C2-O16-C17 99°; C2-O16-C17-N18 -10°; C8 on C9 equatorial; N15 on C14 equatorial     7.75

## C[C@@H](NS(=O)(=O)[C@H]1C[C@@H]2OCCC[C@H]2N1)Oc1nnsn1

conformer  shape                                                                                                                                        ΔE (kcal/mol)
1          C1-C2-N3-S4 -169°; C2-N3-S4-O5 -22°; N3-S4-C7-C8 -164°; C1-C2-O16-C17 135°; C2-O16-C17-N18 -26°; C8 on C9 equatorial; N15 on C14 equatorial  0.00
2          C1-C2-N3-S4 -162°; C2-N3-S4-O5 -11°; N3-S4-C7-C8 -169°; C1-C2-O16-C17 90°; C2-O16-C17-N18 175°; C8 on C9 equatorial; N15 on C14 equatorial   0.33
3          C1-C2-N3-S4 36°; C2-N3-S4-O5 -49°; N3-S4-C7-C8 178°; C1-C2-O16-C17 170°; C2-O16-C17-N18 -4°; C8 on C9 equatorial; N15 on C14 equatorial      0.37
4          C1-C2-N3-S4 -173°; C2-N3-S4-O5 162°; N3-S4-C7-C8 174°; C1-C2-O16-C17 89°; C2-O16-C17-N18 169°; C8 on C9 equatorial; N15 on C14 equatorial    1.02
5          C1-C2-N3-S4 -161°; C2-N3-S4-O5 176°; N3-S4-C7-C8 92°; C1-C2-O16-C17 85°; C2-O16-C17-N18 -4°; C8 on C9 equatorial; N15 on C14 equatorial      2.98